Interaction energies of ethane (CC) and chlorine (ClCl), C···Cl, computed (isolated molecules, molecules kept rigid in the shapes that they have in contact, zero with the same shapes far apart, ±0.4 kJ/mol):

distance (Å)	energy (kJ/mol)
2.93	-1
3.13	-5
3.33	-6
3.53	-6
3.73	-5
4.03	-3
4.33	-2
4.83	-1
5.33	-1
6.33	0
7.33	0
9.33	0